Conformers (calculated, gas phase, atoms numbered as in the SMILES, hydrogens last, ±0.004 eV)

C=C[C@@H](OC/C=C/C(F)(F)F)[N+](=O)[O-]:

conformer,shape,energy above the lowest (eV)
1,C1-C2-C3-O4 5°; C2-C3-O4-C5 -163°; C3-O4-C5-C6 83°; O4-C5-C6-C7 6°; C6-C7-C8-F9 -121°,0.000
2,C1-C2-C3-O4 7°; C2-C3-O4-C5 -166°; C3-O4-C5-C6 -177°; O4-C5-C6-C7 6°; C6-C7-C8-F9 -119°,0.003
3,C1-C2-C3-O4 137°; C2-C3-O4-C5 -173°; C3-O4-C5-C6 174°; O4-C5-C6-C7 1°; C6-C7-C8-F9 122°,0.016
4,C1-C2-C3-O4 5°; C2-C3-O4-C5 -166°; C3-O4-C5-C6 72°; O4-C5-C6-C7 -125°; C6-C7-C8-F9 120°,0.024
5,C1-C2-C3-O4 137°; C2-C3-O4-C5 -176°; C3-O4-C5-C6 69°; O4-C5-C6-C7 -119°; C6-C7-C8-F9 123°,0.036

C=C[C@@H](OC/C=C\C(F)(F)F)[N+](=O)[O-]:

conformer,shape,energy above the lowest (eV)
1,C1-C2-C3-O4 4°; C2-C3-O4-C5 -166°; C3-O4-C5-C6 73°; O4-C5-C6-C7 -123°; C6-C7-C8-F9 178°,0.000
2,C1-C2-C3-O4 6°; C2-C3-O4-C5 -165°; C3-O4-C5-C6 -172°; O4-C5-C6-C7 -146°; C6-C7-C8-F9 77°,0.008
3,C1-C2-C3-O4 6°; C2-C3-O4-C5 -166°; C3-O4-C5-C6 -177°; O4-C5-C6-C7 -171°; C6-C7-C8-F9 116°,0.012
4,C1-C2-C3-O4 138°; C2-C3-O4-C5 -172°; C3-O4-C5-C6 178°; O4-C5-C6-C7 -164°; C6-C7-C8-F9 -15°,0.027

C=C[C@@H](OC/C=C/C(F)(F)F)[Si](C)(C)C:

conformer,shape,energy above the lowest (eV)
1,C1-C2-C3-O4 -16°; C2-C3-O4-C5 -78°; C3-O4-C5-C6 170°; O4-C5-C6-C7 -4°; C6-C7-C8-F9 0°,0.000
2,C1-C2-C3-O4 -17°; C2-C3-O4-C5 -77°; C3-O4-C5-C6 174°; O4-C5-C6-C7 -3°; C6-C7-C8-F9 120°,0.000
3,C1-C2-C3-O4 -17°; C2-C3-O4-C5 -75°; C3-O4-C5-C6 -85°; O4-C5-C6-C7 -6°; C6-C7-C8-F9 -1°,0.013
4,C1-C2-C3-O4 136°; C2-C3-O4-C5 -68°; C3-O4-C5-C6 178°; O4-C5-C6-C7 -1°; C6-C7-C8-F9 -120°,0.020
5,C1-C2-C3-O4 -15°; C2-C3-O4-C5 -79°; C3-O4-C5-C6 -77°; O4-C5-C6-C7 122°; C6-C7-C8-F9 -2°,0.041